Vibrations (calculated, isolated molecules, harmonic)

C(=N/[C@@H]1COCC[C@@H]2CCCO[C@@H]21)/[C@@H]1CCC[C@@H]2CCCC[C@@H]21, C20H33NO2

Vibrational wavenumbers, cm⁻¹: 13, 26, 44, 71, 75, 90, 135, 155, 171, 187, 204, 212, 246, 250, 273, 282, 303, 317, 344, 359, 370, 379, 396, 404, 439, 454, 462, 464, 511, 536, 552, 554, 603, 608, 663, 670, 710, 769, 784, 812, 835, 842, 860, 863, 871, 895, 897, 907, 914, 929, 936, 952, 961, 971, 982, 997, 1001, 1009, 1024, 1036, 1042, 1051, 1055, 1064, 1078, 1093, 1101, 1110, 1114, 1123, 1130, 1142, 1150, 1156, 1163, 1174, 1180, 1186, 1220, 1227, 1234, 1241, 1259, 1271, 1281, 1286, 1295, 1300, 1301, 1307, 1321, 1329, 1334, 1340, 1341, 1354, 1358, 1363, 1367, 1368, 1376, 1379, 1382, 1388, 1390, 1390, 1392, 1395, 1396, 1408, 1413, 1415, 1416, 1420, 1435, 1484, 1486, 1489, 1492, 1494, 1496, 1498, 1498, 1503, 1506, 1508, 1513, 1519, 1698, 2966, 2986, 2996, 3006, 3007, 3012, 3013, 3016, 3018, 3019, 3023, 3025, 3027, 3030, 3032, 3035, 3035, 3040, 3049, 3064, 3067, 3070, 3071, 3073, 3074, 3077, 3079, 3085, 3086, 3088, 3096, 3105, 3116
Zero-point energy: 1346.1 kJ/mol
Entropy at 298.15 K (vibrations below 60 cm^-1 counted as 60): 609.6 J/(mol K)
Rotational constants (GHz): 0.448, 0.147, 0.135

C(=N/[C@@H]1COCC[C@@H]2CCCO[C@@H]21)/[C@H]1CCC[C@@H]2CCCC[C@@H]21, C20H33NO2

Vibrational wavenumbers, cm⁻¹: 15, 32, 49, 73, 93, 123, 140, 149, 166, 176, 190, 231, 248, 273, 289, 310, 315, 335, 350, 352, 368, 373, 382, 408, 431, 444, 460, 469, 505, 519, 529, 581, 597, 616, 633, 723, 750, 771, 786, 814, 821, 838, 852, 864, 870, 875, 885, 889, 895, 911, 934, 947, 952, 958, 973, 993, 1001, 1018, 1030, 1036, 1038, 1051, 1056, 1060, 1072, 1092, 1098, 1101, 1110, 1122, 1123, 1139, 1140, 1157, 1179, 1181, 1183, 1208, 1218, 1222, 1241, 1248, 1261, 1278, 1282, 1286, 1293, 1297, 1299, 1307, 1322, 1325, 1333, 1340, 1341, 1360, 1363, 1365, 1371, 1377, 1380, 1382, 1386, 1386, 1387, 1392, 1396, 1403, 1409, 1412, 1415, 1417, 1424, 1427, 1439, 1477, 1484, 1488, 1488, 1492, 1493, 1496, 1497, 1505, 1508, 1511, 1515, 1520, 1706, 2985, 2991, 2997, 2997, 3001, 3010, 3015, 3017, 3020, 3023, 3025, 3027, 3027, 3031, 3031, 3036, 3037, 3046, 3049, 3063, 3064, 3066, 3069, 3070, 3074, 3077, 3079, 3080, 3085, 3089, 3096, 3103, 3110
Zero-point energy: 1346.8 kJ/mol
Entropy at 298.15 K (vibrations below 60 cm^-1 counted as 60): 603.3 J/(mol K)
Rotational constants (GHz): 0.459, 0.171, 0.141

C(=N/[C@@H]1CS[C@@H]2[C@@H](Cc3ccccc3)CCN[C@H]21)/C1CCCCC1, C21H30N2S

Vibrational wavenumbers, cm⁻¹: 17, 25, 31, 43, 48, 60, 84, 109, 125, 137, 154, 169, 222, 229, 233, 261, 307, 325, 343, 349, 369, 392, 406, 411, 418, 429, 440, 462, 482, 499, 522, 533, 566, 606, 616, 629, 712, 744, 754, 762, 787, 788, 796, 829, 832, 848, 856, 860, 873, 882, 892, 919, 923, 938, 953, 956, 967, 982, 987, 1004, 1018, 1021, 1028, 1049, 1050, 1052, 1067, 1076, 1087, 1090, 1095, 1110, 1120, 1125, 1129, 1141, 1164, 1173, 1174, 1189, 1198, 1205, 1209, 1212, 1230, 1236, 1251, 1275, 1277, 1290, 1294, 1304, 1316, 1326, 1333, 1338, 1341, 1346, 1356, 1361, 1370, 1370, 1382, 1386, 1388, 1389, 1398, 1405, 1409, 1422, 1433, 1474, 1483, 1487, 1488, 1490, 1491, 1493, 1496, 1499, 1509, 1510, 1533, 1632, 1654, 1704, 2934, 2950, 2999, 3010, 3015, 3019, 3023, 3024, 3025, 3033, 3036, 3039, 3067, 3072, 3072, 3074, 3077, 3079, 3081, 3085, 3086, 3089, 3094, 3129, 3166, 3168, 3184, 3193, 3206, 3502
Zero-point energy: 1258.3 kJ/mol
Entropy at 298.15 K (vibrations below 60 cm^-1 counted as 60): 644.4 J/(mol K)
Rotational constants (GHz): 0.511, 0.092, 0.089

C(=N/[C@@H]1CS[C@H]2[C@@H](Cc3ccccc3)CCN[C@H]21)/C1CCCCC1, C21H30N2S

Vibrational wavenumbers, cm⁻¹: 19, 25, 30, 41, 56, 60, 93, 102, 130, 138, 156, 179, 194, 222, 232, 272, 281, 325, 352, 356, 383, 398, 412, 420, 428, 436, 476, 495, 511, 519, 558, 583, 601, 622, 629, 637, 683, 712, 744, 763, 772, 794, 798, 815, 825, 826, 846, 861, 865, 876, 883, 898, 926, 930, 940, 951, 960, 980, 988, 990, 1005, 1018, 1020, 1034, 1044, 1050, 1050, 1060, 1067, 1081, 1088, 1110, 1111, 1122, 1141, 1154, 1154, 1168, 1172, 1177, 1184, 1197, 1200, 1225, 1233, 1235, 1252, 1260, 1275, 1290, 1297, 1307, 1310, 1318, 1327, 1332, 1336, 1342, 1355, 1361, 1362, 1364, 1376, 1386, 1387, 1391, 1397, 1399, 1402, 1415, 1430, 1482, 1486, 1487, 1488, 1492, 1492, 1493, 1495, 1502, 1505, 1513, 1533, 1632, 1653, 1695, 2992, 3011, 3014, 3020, 3024, 3027, 3028, 3032, 3039, 3048, 3050, 3055, 3061, 3066, 3072, 3074, 3076, 3076, 3076, 3079, 3086, 3092, 3101, 3127, 3162, 3171, 3184, 3194, 3206, 3529
Zero-point energy: 1259.0 kJ/mol
Entropy at 298.15 K (vibrations below 60 cm^-1 counted as 60): 641.2 J/(mol K)
Rotational constants (GHz): 0.553, 0.095, 0.092

C(=N/[C@@H]1Cc2ccccc21)/[C@H]1CCCCN1, C14H18N2

Vibrational wavenumbers, cm⁻¹: 25, 50, 68, 83, 128, 190, 197, 246, 251, 323, 349, 395, 408, 442, 462, 471, 505, 514, 554, 592, 647, 661, 722, 748, 790, 800, 818, 835, 862, 883, 892, 898, 927, 951, 955, 969, 999, 1011, 1019, 1025, 1056, 1076, 1087, 1106, 1125, 1132, 1155, 1158, 1170, 1173, 1182, 1196, 1215, 1235, 1238, 1285, 1301, 1305, 1318, 1333, 1354, 1365, 1368, 1380, 1390, 1408, 1413, 1472, 1479, 1489, 1492, 1495, 1496, 1498, 1510, 1639, 1646, 1708, 2926, 2972, 3022, 3034, 3041, 3041, 3068, 3081, 3086, 3086, 3094, 3099, 3130, 3174, 3183, 3193, 3202, 3516
Zero-point energy: 777.9 kJ/mol
Entropy at 298.15 K (vibrations below 60 cm^-1 counted as 60): 485.3 J/(mol K)
Rotational constants (GHz): 1.045, 0.315, 0.263

C(=N/[C@@H]1N[C@@H]2CNCCC[C@@H]2CS1)/[C@H]1CC[C@@H]2CCS[C@H]2C1, C17H29N3S2

Vibrational wavenumbers, cm⁻¹: 19, 26, 31, 58, 84, 94, 120, 132, 154, 160, 170, 240, 246, 258, 272, 300, 316, 322, 336, 350, 376, 384, 412, 423, 430, 473, 482, 502, 512, 533, 544, 565, 574, 645, 672, 697, 697, 723, 775, 776, 797, 808, 826, 844, 849, 875, 880, 895, 896, 934, 938, 948, 951, 980, 986, 1006, 1014, 1024, 1040, 1056, 1063, 1077, 1079, 1092, 1106, 1112, 1134, 1137, 1139, 1154, 1156, 1176, 1178, 1198, 1211, 1219, 1223, 1228, 1232, 1256, 1265, 1278, 1280, 1286, 1293, 1299, 1302, 1316, 1329, 1330, 1338, 1342, 1352, 1358, 1361, 1369, 1379, 1387, 1390, 1396, 1396, 1402, 1420, 1422, 1435, 1468, 1479, 1487, 1487, 1490, 1490, 1494, 1498, 1500, 1504, 1506, 1507, 1712, 2941, 2949, 2993, 3003, 3007, 3013, 3016, 3021, 3022, 3026, 3027, 3029, 3038, 3038, 3058, 3064, 3069, 3072, 3073, 3075, 3079, 3080, 3092, 3093, 3093, 3095, 3128, 3512, 3565
Zero-point energy: 1191.6 kJ/mol
Entropy at 298.15 K (vibrations below 60 cm^-1 counted as 60): 614.5 J/(mol K)
Rotational constants (GHz): 0.671, 0.090, 0.085